## Reaction thermochemistry (computed, isolated molecules, 298.15 K, ±0.03 eV)

reaction: type | heat of reaction (eV)
C#CCC(O)CC(=O)CCO -> C#CCC=CC(=O)CCO + O: reverse of the addition of water to the C=C bond | 0.458
C#CCC1CC=CCC1C(=O)CCO -> C#CCC=CC(=O)CCO + C=CC=C: reverse of the Diels-Alder reaction with 1,3-butadiene | 1.574
O=C(OCCl)c1nc(C2CC2)co1 + Cl -> COC(=O)c1nc(C2CC2)co1 + ClCl: reverse of the chlorination of a saturated carbon | 1.143
COC(=O)c1nc(C2CC2)c([N+](=O)[O-])o1 + O -> COC(=O)c1nc(C2CC2)co1 + O[N+](=O)[O-]: reverse of the nitration of the aromatic ring with nitric acid | 1.017
CC1COC(O)C1 + CC=O -> CC(=O)C1COC(O)C1 + C: reverse of the exchange of groups with methane | -0.401
CC(O)(O)C1COC(O)C1 -> CC(=O)C1COC(O)C1 + O: reverse of the hydration of the carbonyl group | 0.328